**Proton affinities, computed (isolated molecules, 298.15 K, ±1.9 kJ/mol)**

**C#Cc1coc(C)n1**

{"ion_formed": "C#Cc1coc(C)[nH+]1", "atom": "N", "proton_affinity_kj_per_mol": 901.0}

**CC(C)COCO**

{"ion_formed": "CC(C)C[OH+]CO", "atom": "O", "proton_affinity_kj_per_mol": 815.9}

**CC(=N)OCCC(=O)O**

{"ion_formed": "CC(=[NH2+])OCCC(=O)O", "atom": "N", "proton_affinity_kj_per_mol": 964.7}

**N#CCC(=O)C=O**

{"ion_formed": "[NH+]#CCC(=O)C=O", "atom": "N", "proton_affinity_kj_per_mol": 769.9}
{"ion_formed": "N#CCC(=[OH+])C=O", "atom": "O", "proton_affinity_kj_per_mol": 707.9}
{"ion_formed": "N#CCC(=O)C=[OH+]", "atom": "O", "proton_affinity_kj_per_mol": 701.9}

**Cc1sncc1CNN**

{"ion_formed": "Cc1s[nH+]cc1CNN", "atom": "N", "proton_affinity_kj_per_mol": 927.5}
{"ion_formed": "Cc1sncc1C[NH2+]N", "atom": "N", "proton_affinity_kj_per_mol": 905.1}
{"ion_formed": "Cc1sncc1CN[NH3+]", "atom": "N", "proton_affinity_kj_per_mol": 889.5}